Effects of one substituent, calculated (gas phase, 298.15 K, ±0.5 kcal/mol)

**Bond dissociation enthalpy**

{"substituent": "amino", "molecule": "NCN1CCN(N)CC1", "product": "NCN1[CH]CN(N)CC1 + [H]", "bond_dissociation_enthalpy_kcal_per_mol": 92.3}
{"substituent": "fluoro", "molecule": "NCN1CCN(F)CC1", "product": "NCN1[CH]CN(F)CC1 + [H]", "bond_dissociation_enthalpy_kcal_per_mol": 92.4}
{"substituent": "methoxycarbonyl", "molecule": "COC(=O)N1CCN(CN)CC1", "product": "COC(=O)N1C[CH]N(CN)CC1 + [H]", "bond_dissociation_enthalpy_kcal_per_mol": 92.6}
{"substituent": "mercapto", "molecule": "NCN1CCN(S)CC1", "product": "NCN1[CH]CN(S)CC1 + [H]", "bond_dissociation_enthalpy_kcal_per_mol": 92.6}
{"substituent": "trifluoromethyl", "molecule": "NCN1CCN(C(F)(F)F)CC1", "product": "NCN1[CH]CN(C(F)(F)F)CC1 + [H]", "bond_dissociation_enthalpy_kcal_per_mol": 92.9}
{"substituent": "hydroxy", "molecule": "NCN1CCN(O)CC1", "product": "NCN1[CH]CN(O)CC1 + [H]", "bond_dissociation_enthalpy_kcal_per_mol": 93.0}
{"substituent": "ethynyl", "molecule": "C#CN1CCN(CN)CC1", "product": "C#CN1C[CH]N(CN)CC1 + [H]", "bond_dissociation_enthalpy_kcal_per_mol": 93.0}
{"substituent": "bromo", "molecule": "NCN1CCN(Br)CC1", "product": "NCN1[CH]CN(Br)CC1 + [H]", "bond_dissociation_enthalpy_kcal_per_mol": 93.1}
{"substituent": "aminomethyl", "molecule": "NCN1CCN(CN)CC1", "product": "NCN1[CH]CN(CN)CC1 + [H]", "bond_dissociation_enthalpy_kcal_per_mol": 93.4}
{"substituent": "isopropyl", "molecule": "CC(C)N1CCN(CN)CC1", "product": "CC(C)N1C[CH]N(CN)CC1 + [H]", "bond_dissociation_enthalpy_kcal_per_mol": 93.4}
{"substituent": "benzyl", "molecule": "NCN1CCN(Cc2ccccc2)CC1", "product": "NCN1[CH]CN(Cc2ccccc2)CC1 + [H]", "bond_dissociation_enthalpy_kcal_per_mol": 93.4}
{"substituent": "cyclopropyl", "molecule": "NCN1CCN(C2CC2)CC1", "product": "NCN1[CH]CN(C2CC2)CC1 + [H]", "bond_dissociation_enthalpy_kcal_per_mol": 93.6}

{"substituent": "tert-butyl", "molecule": "CC(C)(C)c1cc(C(=O)O)n[nH]1", "product": "CC(C)(C)c1[c]c(C(=O)O)n[nH]1 + [H]", "bond_dissociation_enthalpy_kcal_per_mol": 122.1}
{"substituent": "isopropyl", "molecule": "CC(C)c1cc(C(=O)O)n[nH]1", "product": "CC(C)c1[c]c(C(=O)O)n[nH]1 + [H]", "bond_dissociation_enthalpy_kcal_per_mol": 122.2}
{"substituent": "dimethylamino", "molecule": "CN(C)c1cc(C(=O)O)n[nH]1", "product": "CN(C)c1[c]c(C(=O)O)n[nH]1 + [H]", "bond_dissociation_enthalpy_kcal_per_mol": 122.3}
{"substituent": "ethyl", "molecule": "CCc1cc(C(=O)O)n[nH]1", "product": "CCc1[c]c(C(=O)O)n[nH]1 + [H]", "bond_dissociation_enthalpy_kcal_per_mol": 122.4}
{"substituent": "benzyl", "molecule": "O=C(O)c1cc(Cc2ccccc2)[nH]n1", "product": "O=C(O)c1[c]c(Cc2ccccc2)[nH]n1 + [H]", "bond_dissociation_enthalpy_kcal_per_mol": 122.4}
{"substituent": "phenyl", "molecule": "O=C(O)c1cc(-c2ccccc2)[nH]n1", "product": "O=C(O)c1[c]c(-c2ccccc2)[nH]n1 + [H]", "bond_dissociation_enthalpy_kcal_per_mol": 122.4}
{"substituent": "vinyl", "molecule": "C=Cc1cc(C(=O)O)n[nH]1", "product": "C=Cc1[c]c(C(=O)O)n[nH]1 + [H]", "bond_dissociation_enthalpy_kcal_per_mol": 122.4}
{"substituent": "H", "molecule": "O=C(O)c1cc[nH]n1", "product": "O=C(O)c1[c]c[nH]n1 + [H]", "bond_dissociation_enthalpy_kcal_per_mol": 122.8}
{"substituent": "trifluoromethyl", "molecule": "O=C(O)c1cc(C(F)(F)F)[nH]n1", "product": "O=C(O)c1[c]c(C(F)(F)F)[nH]n1 + [H]", "bond_dissociation_enthalpy_kcal_per_mol": 123.3}
{"substituent": "methoxycarbonyl", "molecule": "COC(=O)c1cc(C(=O)O)n[nH]1", "product": "COC(=O)c1[c]c(C(=O)O)n[nH]1 + [H]", "bond_dissociation_enthalpy_kcal_per_mol": 123.3}
{"substituent": "chloro", "molecule": "O=C(O)c1cc(Cl)[nH]n1", "product": "O=C(O)c1[c]c(Cl)[nH]n1 + [H]", "bond_dissociation_enthalpy_kcal_per_mol": 123.8}
{"substituent": "fluoro", "molecule": "O=C(O)c1cc(F)[nH]n1", "product": "O=C(O)c1[c]c(F)[nH]n1 + [H]", "bond_dissociation_enthalpy_kcal_per_mol": 124.2}

**Deprotonation enthalpy**

{"substituent": "nitro", "molecule": "CS(=O)(=O)CNC(=O)NC[N+](=O)[O-]", "product": "CS(=O)(=O)CNC(=O)N[CH-][N+](=O)[O-]", "deprotonation_enthalpy_kcal_per_mol": 335.2}
{"substituent": "acetyl", "molecule": "CC(=O)CNC(=O)NCS(C)(=O)=O", "product": "CC(=O)[CH-]NC(=O)NCS(C)(=O)=O", "deprotonation_enthalpy_kcal_per_mol": 340.1}
{"substituent": "carboxy", "molecule": "CS(=O)(=O)CNC(=O)NCC(=O)O", "product": "CS(=O)(=O)CNC(=O)N[CH-]C(=O)O", "deprotonation_enthalpy_kcal_per_mol": 341.7}
{"substituent": "formyl", "molecule": "CS(=O)(=O)CNC(=O)NCC=O", "product": "CS(=O)(=O)CNC(=O)N[CH-]C=O", "deprotonation_enthalpy_kcal_per_mol": 342.9}
{"substituent": "methoxycarbonyl", "molecule": "COC(=O)CNC(=O)NCS(C)(=O)=O", "product": "COC(=O)[CH-]NC(=O)NCS(C)(=O)=O", "deprotonation_enthalpy_kcal_per_mol": 344.2}
{"substituent": "cyano", "molecule": "CS(=O)(=O)CNC(=O)NCC#N", "product": "CS(=O)(=O)CNC(=O)N[CH-]C#N", "deprotonation_enthalpy_kcal_per_mol": 345.3}
{"substituent": "carbamoyl", "molecule": "CS(=O)(=O)CNC(=O)NCC(N)=O", "product": "CS(=O)(=O)CNC(=O)N[CH-]C(N)=O", "deprotonation_enthalpy_kcal_per_mol": 352.0}